Deprotonation enthalpies (computed, isolated molecules, 298.15 K, from a machine-learned potential, ±2 kJ/mol):

NCNC(=O)CO[N+](=O)[O-]

ion formed: atom | deprotonation enthalpy (kJ/mol)
- NC[N-]C(=O)CO[N+](=O)[O-]: N | 1441
- [NH-]CNC(=O)CO[N+](=O)[O-]: N | 1563

O=C(O)C1CCNC1

- O=C([O-])C1CCNC1: O | 1428
- O=C(O)[C-]1CCNC1: C | 1539
- O=C(O)C1CC[N-]C1: N | 1591

COC(=O)CN=CCN

- COC(=O)[CH-]N=CCN: C | 1496
- COC(=O)CN=CC[NH-]: N | 1616

Nc1ccc(CC(=O)CCO)cc1

- Nc1ccc([CH-]C(=O)CCO)cc1: C | 1465
- Nc1ccc(CC(=O)[CH-]CO)cc1: C | 1489
- [NH-]c1ccc(CC(=O)CCO)cc1: N | 1501
- Nc1ccc(CC(=O)CC[O-])cc1: O | 1521

CC(C)CC(N=O)S(C)(=O)=O

- CC(C)C[C-](N=O)S(C)(=O)=O: C | 1349
- [CH2-]S(=O)(=O)C(CC(C)C)N=O: C | 1483

NNc1cnnnc1S

- NNc1cnnnc1[S-]: S | 1342
- N[N-]c1cnnnc1S: N | 1401

CCCOC(=O)C(N)[N+](=O)[O-]

- CCCOC(=O)[C-](N)[N+](=O)[O-]: C | 1427